Distorted molecules, calculated positions (bohr), displacements from the relaxed shape (bohr), forces (hartree/bohr, ±0.00018) and work on the way back, half of force times distance (hartree). Atoms in the order of the SMILES, hydrogens last

C=C/C=C(/SC)C(=O)[N+](=O)[O-]

18
positions, displacements, forces, work
C -2.629 -4.894 3.847 -0.100 -0.094 -0.082 -0.0139 -0.0521 0.0563 -0.0008
C -1.738 -3.568 2.091 -0.464 0.064 0.026 0.1466 0.0164 -0.1614 0.0356
C -1.696 -0.830 1.359 -0.145 0.109 -0.306 -0.1745 -0.1144 0.2426 0.0307
C -0.678 0.669 0.008 -0.234 0.203 0.170 0.1679 0.0220 -0.1508 0.0302
S -1.103 3.678 -0.575 0.183 0.031 0.043 -0.0600 0.0491 -0.0267 0.0053
C 1.776 5.235 -0.336 0.025 0.069 -0.129 0.0255 -0.0411 0.0268 0.0028
C 1.388 -0.906 -1.899 0.049 -0.217 0.065 -0.0066 0.0224 0.0407 0.0013
O 3.025 -2.466 -1.531 0.153 -0.163 0.099 -0.0446 0.0417 -0.0165 0.0076
N 1.055 0.446 -4.499 -0.043 0.077 0.142 -0.1198 -0.1434 0.0303 0.0008
O 2.784 1.272 -5.347 -0.008 -0.456 0.053 0.1703 0.1136 -0.0701 0.0284
O -0.667 -0.494 -5.796 0.088 -0.159 0.011 -0.0244 0.0097 0.0188 0.0017
H -2.148 -6.851 4.361 0.188 -0.045 0.120 -0.0034 0.0143 -0.0116 0.0013
H -3.536 -3.791 5.117 0.238 -0.028 -0.059 -0.0456 0.0201 0.0497 0.0072
H -0.022 -4.603 0.855 0.003 0.081 0.012 -0.0527 0.0200 0.0248 -0.0009
H -2.985 0.175 3.024 -0.144 0.133 0.104 0.0209 -0.0172 -0.0426 0.0049
H 2.225 4.865 1.650 -0.240 0.024 -0.040 0.0227 0.0012 -0.0090 0.0025
H 1.598 7.159 -0.485 0.188 -0.015 -0.006 -0.0186 0.0470 -0.0058 0.0021
H 3.088 4.694 -1.799 -0.006 0.176 -0.178 0.0103 -0.0091 0.0045 0.0012

Sum of the work: 0.1620 hartree. Energy above the relaxed shape: 0.1714 hartree

CC(=O)[C@H](O)CC(=O)CCF

22
positions, displacements, forces, work
C -4.541 3.142 0.639 0.067 -0.024 -0.083 -0.0190 -0.0072 -0.0226 -0.0004
C -1.682 3.587 0.855 0.128 0.076 -0.129 -0.1262 -0.1552 0.0860 0.0195
O -0.685 5.298 0.139 -0.014 0.057 0.132 0.0971 0.1518 -0.0725 0.0011
C -0.375 1.676 2.608 -0.043 0.017 -0.021 0.0091 0.0093 0.0205 0.0003
O 2.237 2.230 2.467 -0.017 0.007 -0.036 -0.0069 -0.0431 0.0300 0.0006
C -0.765 -1.030 1.890 -0.030 0.076 -0.017 -0.0186 -0.0445 0.0190 0.0016
C 0.111 -1.498 -0.704 -0.089 0.048 0.062 0.0440 -0.0252 -0.0491 0.0041
O -0.957 -0.725 -2.597 -0.015 -0.067 -0.051 -0.0006 0.0018 0.0167 0.0005
C 2.655 -3.131 -1.070 0.058 -0.103 0.020 -0.0419 0.0464 -0.0229 0.0038
C 3.375 -3.211 -3.846 0.003 0.042 -0.022 -0.0114 -0.0486 -0.0113 0.0009
F 5.563 -4.828 -4.076 -0.024 -0.174 -0.114 -0.0134 0.0262 0.0029 0.0023
H -4.897 1.609 -0.973 0.041 -0.204 -0.176 0.0046 0.0376 0.0353 0.0068
H -5.379 2.449 2.466 0.060 0.033 0.017 0.0115 0.0025 -0.0185 -0.0002
H -5.455 5.040 0.237 0.021 0.082 0.007 0.0093 -0.0270 -0.0026 0.0010
H -1.203 1.922 4.608 -0.167 -0.010 0.045 0.0140 0.0035 -0.0268 0.0018
H 2.325 3.747 1.597 -0.028 -0.050 0.026 0.0057 0.0395 -0.0201 0.0013
H 0.267 -2.427 3.199 -0.023 -0.146 -0.051 -0.0157 0.0269 -0.0147 0.0014
H -2.824 -1.612 1.827 -0.088 -0.024 -0.167 0.0204 0.0109 0.0086 0.0017
H 2.327 -4.885 -0.204 -0.014 0.014 0.049 -0.0005 -0.0286 0.0066 0.0000
H 4.051 -2.138 -0.061 -0.009 -0.051 -0.082 0.0201 0.0109 0.0175 0.0011
H 3.678 -1.335 -4.682 -0.052 0.071 -0.028 0.0055 -0.0100 0.0043 0.0006
H 1.935 -4.319 -4.986 -0.004 -0.103 -0.047 0.0129 0.0222 0.0135 0.0015

Sum of the work: 0.0515 hartree. Energy above the relaxed shape: 0.0518 hartree

CC(C)(C)c1ccc(-c2ccc(N)cc2)[nH]1

34
positions, displacements, forces, work
C -2.575 5.882 -1.883 0.000 0.000 0.000 -0.0003 -0.0008 -0.0002 0.0000
C -3.125 4.779 0.738 0.000 0.000 0.000 0.0003 0.0013 -0.0024 0.0000
C -1.359 6.000 2.680 0.000 0.000 0.000 0.0211 0.0439 -0.1069 0.0000
C -5.856 5.365 1.450 0.000 0.000 0.000 0.0002 0.0001 0.0001 0.0000
C -2.740 1.965 0.702 0.000 0.000 0.000 0.0001 0.0002 0.0000 0.0000
C -4.360 -0.014 1.177 0.000 0.000 0.000 0.0000 0.0000 0.0001 0.0000
C -2.982 -2.300 0.874 0.000 0.000 0.000 0.0007 0.0001 -0.0002 0.0000
C -0.543 -1.672 0.213 0.000 0.000 0.000 -0.0003 0.0005 -0.0001 0.0000
C 1.655 -3.243 -0.337 0.000 0.000 0.000 -0.0003 0.0004 0.0002 0.0000
C 1.857 -5.673 0.679 0.000 0.000 0.000 -0.0001 -0.0006 0.0003 0.0000
C 3.924 -7.195 0.168 0.000 0.000 0.000 0.0003 -0.0002 -0.0003 0.0000
C 5.887 -6.329 -1.370 0.000 0.000 0.000 0.0001 0.0001 0.0003 0.0000
N 8.038 -7.812 -1.772 0.000 0.000 0.000 0.0000 -0.0002 0.0000 0.0000
C 5.711 -3.904 -2.382 0.000 0.000 0.000 0.0002 0.0001 -0.0004 0.0000
C 3.621 -2.399 -1.883 0.000 0.000 0.000 0.0000 0.0007 -0.0003 0.0000
N -0.440 0.924 0.098 0.000 0.000 0.000 0.0000 -0.0010 0.0002 0.0000
H -2.880 7.921 -1.881 0.000 0.000 0.000 -0.0001 0.0003 0.0002 0.0000
H -3.807 5.035 -3.300 0.000 0.000 0.000 0.0000 0.0001 -0.0002 0.0000
H -0.623 5.538 -2.449 0.000 0.000 0.000 -0.0001 0.0000 0.0000 0.0000
H -1.673 5.336 4.338 0.042 0.091 -0.226 -0.0218 -0.0456 0.1127 0.0153
H -1.651 8.041 2.726 0.000 0.000 0.000 0.0005 0.0002 -0.0019 0.0000
H 0.622 5.662 2.221 0.000 0.000 0.000 0.0001 0.0008 -0.0018 0.0000
H -6.148 7.404 1.476 0.000 0.000 0.000 0.0000 -0.0001 0.0001 0.0000
H -6.309 4.623 3.318 0.000 0.000 0.000 -0.0001 0.0001 0.0000 0.0000
H -7.166 4.543 0.089 0.000 0.000 0.000 0.0000 0.0000 0.0001 0.0000
H -6.324 0.155 1.669 0.000 0.000 0.000 -0.0002 0.0001 0.0000 0.0000
H -3.707 -4.192 1.053 0.000 0.000 0.000 -0.0001 -0.0002 0.0000 0.0000
H 0.380 -6.367 1.910 0.000 0.000 0.000 0.0000 0.0001 0.0000 0.0000
H 4.041 -9.064 0.992 0.000 0.000 0.000 0.0000 0.0001 0.0000 0.0000
H 8.983 -7.387 -3.367 0.000 0.000 0.000 0.0000 0.0000 -0.0001 0.0000
H 7.719 -9.683 -1.650 0.000 0.000 0.000 0.0000 0.0000 0.0000 0.0000
H 7.207 -3.198 -3.586 0.000 0.000 0.000 -0.0002 -0.0002 0.0002 0.0000
H 3.508 -0.556 -2.766 0.000 0.000 0.000 0.0000 -0.0004 0.0002 0.0000
H 1.156 1.908 -0.172 0.000 0.000 0.000 0.0001 0.0002 0.0000 0.0000

Sum of the work: 0.0153 hartree. Energy above the relaxed shape: 0.0134 hartree